Reaction enthalpies from bond strengths (calculated, gas phase, 298.15 K, bond dissociation enthalpies in kJ/mol, ±2 kJ/mol)

Cc1nc(C(C)(C)C)cs1 + hydrogen bromide, Br → Cc1nc(Br)cs1 + isobutane, CC(C)C: ΔH 41.5 kJ/mol
  broken: C-C in Cc1nc(C(C)(C)C)cs1 425.1, Br-H in hydrogen bromide, Br 364.7
  formed: C-Br in Cc1nc(Br)cs1 343.4, C-H in isobutane, CC(C)C 404.9

Cc1nc(C(F)(F)F)cs1 + chloromethane, CCl → CC(F)(F)F + Cc1nc(Cl)cs1: ΔH -20.7 kJ/mol
  broken: C-C in Cc1nc(C(F)(F)F)cs1 465.8, C-Cl in chloromethane, CCl 349.7
  formed: C-C in CC(F)(F)F 430.4, C-Cl in Cc1nc(Cl)cs1 405.8